**Computed bond lengths and angles (isolated molecules, atoms numbered as in the SMILES, hydrogens last)**

CN(C)CC(=O)/N=C\Br

{"bond": "C1-N2", "length_angstrom": 1.454}
{"bond": "N2-C3", "length_angstrom": 1.454}
{"bond": "N2-C4", "length_angstrom": 1.435}
{"bond": "C4-C5", "length_angstrom": 1.523}
{"bond": "C5=O6", "length_angstrom": 1.201}
{"bond": "C5-N7", "length_angstrom": 1.422}
{"bond": "N7=C8", "length_angstrom": 1.247}
{"bond": "C8-Br9", "length_angstrom": 1.918}

{"angle": "C1-N2-C3", "value_degrees": 112.5}
{"angle": "C1-N2-C4", "value_degrees": 113.5}
{"angle": "C3-N2-C4", "value_degrees": 113.9}
{"angle": "N2-C4-C5", "value_degrees": 117.0}
{"angle": "C4-C5-O6", "value_degrees": 126.1}
{"angle": "C4-C5-N7", "value_degrees": 112.6}
{"angle": "O6-C5-N7", "value_degrees": 121.2}
{"angle": "C5-N7-C8", "value_degrees": 122.5}
{"angle": "N7-C8-Br9", "value_degrees": 125.3}

Cl[C@H](c1ccccc1)C1CCC1

{"bond": "Cl1-C2", "length_angstrom": 1.807}
{"bond": "C2-C3", "length_angstrom": 1.501}
{"bond": "C3:C4", "length_angstrom": 1.396}
{"bond": "C4:C5", "length_angstrom": 1.388}
{"bond": "C5:C6", "length_angstrom": 1.393}
{"bond": "C6:C7", "length_angstrom": 1.388}
{"bond": "C7:C8", "length_angstrom": 1.392}
{"bond": "C2-C9", "length_angstrom": 1.509}
{"bond": "C9-C10", "length_angstrom": 1.542}
{"bond": "C10-C11", "length_angstrom": 1.545}
{"bond": "C11-C12", "length_angstrom": 1.545}
{"bond": "C8:C3", "length_angstrom": 1.392}
{"bond": "C12-C9", "length_angstrom": 1.546}

{"angle": "Cl1-C2-C3", "value_degrees": 110.8}
{"angle": "Cl1-C2-C9", "value_degrees": 108.6}
{"angle": "C3-C2-C9", "value_degrees": 113.0}
{"angle": "C2-C3-C4", "value_degrees": 121.1}
{"angle": "C2-C3-C8", "value_degrees": 119.7}
{"angle": "C4-C3-C8", "value_degrees": 119.2}
{"angle": "C3-C4-C5", "value_degrees": 120.3}
{"angle": "C4-C5-C6", "value_degrees": 120.2}
{"angle": "C5-C6-C7", "value_degrees": 119.7}
{"angle": "C6-C7-C8", "value_degrees": 120.0}
{"angle": "C7-C8-C3", "value_degrees": 120.6}
{"angle": "C2-C9-C10", "value_degrees": 119.0}
{"angle": "C2-C9-C12", "value_degrees": 117.3}
{"angle": "C10-C9-C12", "value_degrees": 88.3}

CP(C)[C@H](CCn1cnc(C(C)(C)C)n1)c1nnn[nH]1

{"bond": "C1-P2", "length_angstrom": 1.834}
{"bond": "P2-C3", "length_angstrom": 1.834}
{"bond": "P2-C4", "length_angstrom": 1.867}
{"bond": "C4-C5", "length_angstrom": 1.534}
{"bond": "C5-C6", "length_angstrom": 1.526}
{"bond": "C6-N7", "length_angstrom": 1.452}
{"bond": "N7:C8", "length_angstrom": 1.340}
{"bond": "C8:N9", "length_angstrom": 1.318}
{"bond": "N9:C10", "length_angstrom": 1.361}
{"bond": "C10-C11", "length_angstrom": 1.501}
{"bond": "C11-C12", "length_angstrom": 1.525}
{"bond": "C11-C13", "length_angstrom": 1.531}
{"bond": "C11-C14", "length_angstrom": 1.530}
{"bond": "C10:N15", "length_angstrom": 1.327}
{"bond": "C4-C16", "length_angstrom": 1.491}
{"bond": "C16:N17", "length_angstrom": 1.319}
{"bond": "N17:N18", "length_angstrom": 1.362}
{"bond": "N18:N19", "length_angstrom": 1.290}
{"bond": "N19:N20", "length_angstrom": 1.341}
{"bond": "N15:N7", "length_angstrom": 1.359}
{"bond": "N20:C16", "length_angstrom": 1.343}

{"angle": "C1-P2-C3", "value_degrees": 100.0}
{"angle": "C1-P2-C4", "value_degrees": 100.0}
{"angle": "C3-P2-C4", "value_degrees": 102.8}
{"angle": "P2-C4-C5", "value_degrees": 110.0}
{"angle": "P2-C4-C16", "value_degrees": 117.1}
{"angle": "C5-C4-C16", "value_degrees": 111.3}
{"angle": "C4-C5-C6", "value_degrees": 114.1}
{"angle": "C5-C6-N7", "value_degrees": 113.5}
{"angle": "C6-N7-C8", "value_degrees": 129.3}
{"angle": "C6-N7-N15", "value_degrees": 121.8}
{"angle": "C8-N7-N15", "value_degrees": 108.9}
{"angle": "N7-C8-N9", "value_degrees": 111.0}
{"angle": "C8-N9-C10", "value_degrees": 103.0}
{"angle": "N9-C10-C11", "value_degrees": 122.7}

O=C(Nc1c[nH]nn1)[C@H]1CCCC[C@@]1(F)N[C@@H]1COc2snnc21

{"bond": "O1=C2", "length_angstrom": 1.224}
{"bond": "C2-N3", "length_angstrom": 1.357}
{"bond": "N3-C4", "length_angstrom": 1.388}
{"bond": "C4:C5", "length_angstrom": 1.372}
{"bond": "C5:N6", "length_angstrom": 1.355}
{"bond": "N6:N7", "length_angstrom": 1.333}
{"bond": "N7:N8", "length_angstrom": 1.305}
{"bond": "C2-C9", "length_angstrom": 1.514}
{"bond": "C9-C10", "length_angstrom": 1.532}
{"bond": "C10-C11", "length_angstrom": 1.525}
{"bond": "C11-C12", "length_angstrom": 1.526}
{"bond": "C12-C13", "length_angstrom": 1.526}
{"bond": "C13-C14", "length_angstrom": 1.520}
{"bond": "C14-F15", "length_angstrom": 1.435}
{"bond": "C14-N16", "length_angstrom": 1.410}
{"bond": "N16-C17", "length_angstrom": 1.448}
{"bond": "C17-C18", "length_angstrom": 1.561}
{"bond": "C18-O19", "length_angstrom": 1.470}
{"bond": "O19-C20", "length_angstrom": 1.336}
{"bond": "C20:S21", "length_angstrom": 1.687}
{"bond": "S21:N22", "length_angstrom": 1.741}
{"bond": "N22:N23", "length_angstrom": 1.282}
{"bond": "N23:C24", "length_angstrom": 1.350}
{"bond": "N8:C4", "length_angstrom": 1.356}
{"bond": "C14-C9", "length_angstrom": 1.532}
{"bond": "C24-C17", "length_angstrom": 1.497}
{"bond": "C24:C20", "length_angstrom": 1.364}

{"angle": "O1-C2-N3", "value_degrees": 121.8}
{"angle": "O1-C2-C9", "value_degrees": 122.8}
{"angle": "N3-C2-C9", "value_degrees": 115.4}
{"angle": "C2-N3-C4", "value_degrees": 124.0}
{"angle": "N3-C4-C5", "value_degrees": 131.4}
{"angle": "N3-C4-N8", "value_degrees": 118.9}
{"angle": "C5-C4-N8", "value_degrees": 109.7}
{"angle": "C4-C5-N6", "value_degrees": 102.3}
{"angle": "C5-N6-N7", "value_degrees": 112.4}
{"angle": "N6-N7-N8", "value_degrees": 106.9}
{"angle": "N7-N8-C4", "value_degrees": 108.5}
{"angle": "C2-C9-C10", "value_degrees": 111.0}
{"angle": "C2-C9-C14", "value_degrees": 111.6}
{"angle": "C10-C9-C14", "value_degrees": 110.5}